Conformers of CCO[C@@]1(C#N)CC[C@@H]2NCC[C@H]2[C@H]1N(C)[C@@H]1CCCSC1 (computed, gas phase, atoms numbered as in the SMILES, hydrogens last, ±0.4 kJ/mol)

| conformer | shape | relative energy (kJ/mol) |
| --- | --- | --- |
| 1 | C1-C2-O3-C4 171°; C2-O3-C4-C5 -60°; C13-C14-N15-C16 82°; C14-N15-C17-C18 -157°; O3 on C4 equatorial; C5 on C4 axial; N10 on C9 equatorial; C12 on C13 equatorial; N15 on C14 axial; N15 on C17 equatorial | 0.0 |
| 2 | C1-C2-O3-C4 172°; C2-O3-C4-C5 -59°; C13-C14-N15-C16 74°; C14-N15-C17-C18 148°; O3 on C4 equatorial; C5 on C4 axial; N10 on C9 equatorial; C12 on C13 equatorial; N15 on C14 axial; N15 on C17 axial | 0.1 |
| 3 | C1-C2-O3-C4 170°; C2-O3-C4-C5 -61°; C13-C14-N15-C16 87°; C14-N15-C17-C18 -167° | 22.6 |
| 4 | C1-C2-O3-C4 -173°; C2-O3-C4-C5 55°; C13-C14-N15-C16 -100°; C14-N15-C17-C18 -133° | 24.8 |